## Vibrations, computed (isolated molecules, harmonic)

### CC[C@]1(N)[C@H](SC)CC[C@H]2OCN(COc3ncon3)[C@H]21, C13H22N4O3S

Frequencies (harmonic, cm-1): 14, 23, 34, 44, 77, 92, 108, 121, 148, 162, 174, 185, 200, 225, 240, 249, 270, 292, 304, 327, 334, 345, 351, 385, 425, 456, 480, 490, 522, 586, 610, 649, 683, 693, 737, 754, 767, 781, 808, 815, 856, 900, 909, 917, 918, 934, 947, 960, 970, 971, 973, 980, 992, 1020, 1033, 1040, 1044, 1072, 1088, 1105, 1131, 1147, 1157, 1160, 1188, 1197, 1210, 1244, 1252, 1259, 1270, 1283, 1309, 1311, 1314, 1324, 1344, 1346, 1356, 1360, 1367, 1378, 1385, 1392, 1404, 1417, 1424, 1429, 1438, 1477, 1483, 1485, 1490, 1508, 1509, 1512, 1515, 1550, 1566, 1622, 1649, 2978, 3004, 3041, 3042, 3045, 3048, 3052, 3057, 3064, 3068, 3088, 3092, 3095, 3109, 3113, 3124, 3128, 3142, 3143, 3275, 3480, 3559
Zero-point energy: 228.0 kcal/mol
Entropy at 298.15 K (vibrations below 60 cm^-1 counted as 60): 616.6 J/(mol K)
Rotational constants (GHz): 0.578, 0.144, 0.138

### CC[C@]1(N)[C@H](SC)CC[C@@H]2OCN(COc3ncon3)[C@H]21, C13H22N4O3S

Frequencies (harmonic, cm-1): 12, 26, 45, 47, 75, 107, 118, 137, 143, 158, 175, 181, 189, 198, 219, 231, 254, 274, 309, 331, 344, 351, 384, 404, 442, 449, 460, 491, 499, 579, 610, 612, 660, 699, 741, 763, 768, 775, 783, 820, 840, 872, 888, 898, 919, 920, 943, 947, 969, 974, 976, 980, 991, 1022, 1034, 1043, 1054, 1068, 1076, 1095, 1097, 1107, 1144, 1160, 1172, 1183, 1191, 1213, 1219, 1245, 1268, 1287, 1301, 1308, 1313, 1332, 1345, 1351, 1356, 1362, 1377, 1383, 1392, 1398, 1415, 1417, 1421, 1430, 1452, 1473, 1486, 1491, 1497, 1503, 1506, 1511, 1520, 1539, 1564, 1619, 1659, 2998, 3020, 3031, 3036, 3041, 3043, 3045, 3056, 3072, 3084, 3088, 3091, 3102, 3108, 3118, 3127, 3128, 3144, 3151, 3274, 3513, 3601
Zero-point energy: 227.7 kcal/mol
Entropy at 298.15 K (vibrations below 60 cm^-1 counted as 60): 616.6 J/(mol K)
Rotational constants (GHz): 0.530, 0.177, 0.160